**Proton affinities, calculated (isolated molecules, 298.15 K, ±0.5 kcal/mol)**

C#CC1CCCC(C(N)=O)C1

ion formed,atom,proton affinity (kcal/mol)
C#CC1CCCC(C(N)=[OH+])C1,O,214.1

C#CC1CCCC(C=O)C1

ion formed,atom,proton affinity (kcal/mol)
C#CC1CCCC(C=[OH+])C1,O,196.0